Computed conformers (gas phase, atoms numbered as in the SMILES, hydrogens last, from a machine-learned potential, ±0.1 kcal/mol):

**CC[C@@H]1CC[C@@H](CF)C1=O**

| conformer | shape | energy above the lowest (kcal/mol) |
| --- | --- | --- |
| 1 | C1-C2-C3-C4 -64°; C5-C6-C7-F8 -65° | 0.00 |
| 2 | C1-C2-C3-C4 58°; C5-C6-C7-F8 55° | 0.07 |
| 3 | C1-C2-C3-C4 -166°; C5-C6-C7-F8 55° | 0.31 |
| 4 | C1-C2-C3-C4 -178°; C5-C6-C7-F8 52° | 1.23 |
| 5 | C1-C2-C3-C4 -73°; C5-C6-C7-F8 53° | 1.33 |

**CC[C@@H]1CC[C@H](CF)C1=O**

| conformer | shape | energy above the lowest (kcal/mol) |
| --- | --- | --- |
| 1 | C1-C2-C3-C4 -176°; C5-C6-C7-F8 -55° | 0.00 |
| 2 | C1-C2-C3-C4 56°; C5-C6-C7-F8 -52° | 0.17 |
| 3 | C1-C2-C3-C4 -66°; C5-C6-C7-F8 67° | 0.23 |
| 4 | C1-C2-C3-C4 -166°; C5-C6-C7-F8 -51° | 0.37 |
| 5 | C1-C2-C3-C4 -174°; C5-C6-C7-F8 65° | 0.80 |

**CC(C)(Br)[C@@H]1CCC[C@@]23N[C@@H](CCO)C[C@H](NCN)[C@@H]2CC[C@@H]13**

| conformer | shape | energy above the lowest (kcal/mol) |
| --- | --- | --- |
| 1 | C1-C2-C5-C6 -55°; N10-C11-C12-C13 64°; C11-C12-C13-O14 -65°; C12-C13-O14-H43 39°; C15-C16-N17-C18 67°; hydrogen bond O14-H···N10 1.94 Å | 0.00 |
| 2 | C1-C2-C5-C6 -62°; N10-C11-C12-C13 -71°; C11-C12-C13-O14 -64°; C12-C13-O14-H43 100°; C15-C16-N17-C18 62° | 1.61 |
| 3 | C1-C2-C5-C6 -60°; N10-C11-C12-C13 -175°; C11-C12-C13-O14 -180°; C12-C13-O14-H43 -179°; C15-C16-N17-C18 164° | 4.36 |
| 4 | C1-C2-C5-C6 174°; N10-C11-C12-C13 -162°; C11-C12-C13-O14 -64°; C12-C13-O14-H43 -64°; C15-C16-N17-C18 177° | 4.83 |
| 5 | C1-C2-C5-C6 -47°; N10-C11-C12-C13 -160°; C11-C12-C13-O14 -61°; C12-C13-O14-H43 -62°; C15-C16-N17-C18 169° | 5.53 |

**CC(C)(Br)[C@@H]1CCC[C@@]23N[C@H](CCO)C[C@@H](NCN)[C@@H]2CC[C@H]13**

| conformer | shape | energy above the lowest (kcal/mol) |
| --- | --- | --- |
| 1 | C1-C2-C5-C6 -167°; N10-C11-C12-C13 57°; C11-C12-C13-O14 172°; C12-C13-O14-H43 171°; C15-C16-N17-C18 -74° | 0.00 |
| 2 | C1-C2-C5-C6 -167°; N10-C11-C12-C13 -65°; C11-C12-C13-O14 62°; C12-C13-O14-H43 -34°; C15-C16-N17-C18 -85°; hydrogen bond O14-H···N10 1.90 Å | 0.30 |
| 3 | C1-C2-C5-C6 -168°; N10-C11-C12-C13 67°; C11-C12-C13-O14 176°; C12-C13-O14-H43 -57°; C15-C16-N17-C18 -162° | 0.67 |
| 4 | C1-C2-C5-C6 64°; N10-C11-C12-C13 173°; C11-C12-C13-O14 -177°; C12-C13-O14-H43 58°; C15-C16-N17-C18 -170° | 1.49 |
| 5 | C1-C2-C5-C6 -168°; N10-C11-C12-C13 177°; C11-C12-C13-O14 -172°; C12-C13-O14-H43 -177°; C15-C16-N17-C18 -167° | 1.76 |

**CC(C)(Br)[C@@H]1CCC[C@@]23N[C@H](CCO)C[C@H](NCN)[C@@H]2CC[C@H]13**

| conformer | shape | energy above the lowest (kcal/mol) |
| --- | --- | --- |
| 1 | C1-C2-C5-C6 75°; N10-C11-C12-C13 70°; C11-C12-C13-O14 -60°; C12-C13-O14-H43 32°; C15-C16-N17-C18 71°; hydrogen bond O14-H···N10 1.90 Å | 0.00 |
| 2 | C1-C2-C5-C6 75°; N10-C11-C12-C13 41°; C11-C12-C13-O14 40°; C12-C13-O14-H43 -64°; C15-C16-N17-C18 174°; hydrogen bond O14-H···N10 2.15 Å | 0.98 |
| 3 | C1-C2-C5-C6 -51°; N10-C11-C12-C13 69°; C11-C12-C13-O14 -61°; C12-C13-O14-H43 34°; C15-C16-N17-C18 56°; hydrogen bond O14-H···N10 1.89 Å | 1.17 |
| 4 | C1-C2-C5-C6 -44°; N10-C11-C12-C13 67°; C11-C12-C13-O14 -67°; C12-C13-O14-H43 38°; C15-C16-N17-C18 91°; hydrogen bond O14-H···N10 2.00 Å | 2.04 |
| 5 | C1-C2-C5-C6 -44°; N10-C11-C12-C13 77°; C11-C12-C13-O14 -60°; C12-C13-O14-H43 -62°; C15-C16-N17-C18 177°; hydrogen bond N10-H···O14 2.15 Å | 2.25 |

**CSC[Si](C)(C)c1cccc(Br)c1**

| conformer | shape | energy above the lowest (kcal/mol) |
| --- | --- | --- |
| 1 | C1-S2-C3-Si4 -180°; S2-C3-Si4-C5 61°; C3-Si4-C7-C8 102° | 0.00 |
| 2 | C1-S2-C3-Si4 91°; S2-C3-Si4-C5 62°; C3-Si4-C7-C8 94° | 0.06 |
| 3 | C1-S2-C3-Si4 -177°; S2-C3-Si4-C5 -54°; C3-Si4-C7-C8 96° | 0.32 |
| 4 | C1-S2-C3-Si4 -180°; S2-C3-Si4-C5 61°; C3-Si4-C7-C8 180° | 0.35 |
| 5 | C1-S2-C3-Si4 180°; S2-C3-Si4-C5 -61°; C3-Si4-C7-C8 -1° | 0.43 |